**Bond dissociation enthalpy by substituent, computed (isolated molecules, 298.15 K, machine-learned potential, ±0.5 kcal/mol)**

| substituent | molecule | product | bond dissociation enthalpy (kcal/mol) |
| --- | --- | --- | --- |
| 4-chlorophenyl | O=[N+]([O-])Cc1cccc(-c2ccc(Cl)cc2)c1 | O=[N+]([O-])Cc1[c]c(-c2ccc(Cl)cc2)ccc1 + [H] | 113.4 |
| carboxymethyl | O=C(O)Cc1cccc(C[N+](=O)[O-])c1 | O=C(O)Cc1[c]c(C[N+](=O)[O-])ccc1 + [H] | 113.8 |
| azido | [N-]=[N+]=Nc1cccc(C[N+](=O)[O-])c1 | [N-]=[N+]=Nc1[c]c(C[N+](=O)[O-])ccc1 + [H] | 114.5 |
| peroxycarboxy | O=C(OO)c1cccc(C[N+](=O)[O-])c1 | O=C(OO)c1[c]c(C[N+](=O)[O-])ccc1 + [H] | 114.6 |
| dimethoxyphosphoryloxy | COP(=O)(OC)Oc1cccc(C[N+](=O)[O-])c1 | COP(=O)(OC)Oc1[c]c(C[N+](=O)[O-])ccc1 + [H] | 114.7 |
| methylsulfonyloxy | CS(=O)(=O)Oc1cccc(C[N+](=O)[O-])c1 | CS(=O)(=O)Oc1[c]c(C[N+](=O)[O-])ccc1 + [H] | 115.5 |
| nitrooxy | O=[N+]([O-])Cc1cccc(O[N+](=O)[O-])c1 | O=[N+]([O-])Cc1[c]c(O[N+](=O)[O-])ccc1 + [H] | 115.7 |
| nitro | O=[N+]([O-])Cc1cccc([N+](=O)[O-])c1 | O=[N+]([O-])Cc1[c]c([N+](=O)[O-])ccc1 + [H] | 116.2 |

| substituent | molecule | product | bond dissociation enthalpy (kcal/mol) |
| --- | --- | --- | --- |
| vinyl | C=CCC(Br)N=O | C=C[CH]C(Br)N=O + [H] | 85.3 |
| 4-methoxyphenyl | COc1ccc(CC(Br)N=O)cc1 | COc1ccc([CH]C(Br)N=O)cc1 + [H] | 86.2 |
| 4-methylphenyl | Cc1ccc(CC(Br)N=O)cc1 | Cc1ccc([CH]C(Br)N=O)cc1 + [H] | 86.7 |
| 4-cyanophenyl | N#Cc1ccc(CC(Br)N=O)cc1 | N#Cc1ccc([CH]C(Br)N=O)cc1 + [H] | 87.3 |
| allyl | C=CCCC(Br)N=O | C=CC[CH]C(Br)N=O + [H] | 97.2 |
| H | CC(Br)N=O | [CH2]C(Br)N=O + [H] | 100.0 |
| trifluoromethyl | O=NC(Br)CC(F)(F)F | O=NC(Br)[CH]C(F)(F)F + [H] | 100.9 |

| substituent | molecule | product | bond dissociation enthalpy (kcal/mol) |
| --- | --- | --- | --- |
| benzyl | COC(=O)CCCCCCc1ccccc1 | [CH2]CC(=O)OC + [CH2]CCCc1ccccc1 | 89.0 |
| methyl | CCCCCCC(=O)OC | [CH2]CCC + [CH2]CC(=O)OC | 89.0 |
| ethyl | CCCCCCCC(=O)OC | [CH2]CCCC + [CH2]CC(=O)OC | 89.3 |
| carboxy | COC(=O)CCCCCC(=O)O | [CH2]CC(=O)OC + [CH2]CCC(=O)O | 89.5 |
| acetyl | COC(=O)CCCCCC(C)=O | [CH2]CC(=O)OC + [CH2]CCC(C)=O | 89.6 |
| acetoxy | COC(=O)CCCCCOC(C)=O | [CH2]CC(=O)OC + [CH2]CCOC(C)=O | 89.6 |
| nitro | COC(=O)CCCCC[N+](=O)[O-] | [CH2]CC(=O)OC + [CH2]CC[N+](=O)[O-] | 90.4 |
| acetamido | COC(=O)CCCCCNC(C)=O | [CH2]CC(=O)OC + [CH2]CCNC(C)=O | 92.2 |